**Bond dissociation enthalpy by substituent (calculated, isolated molecules, 298.15 K, ±2 kJ/mol)**

substituent	molecule	product	bond dissociation enthalpy (kJ/mol)
trimethylsilyl	CN(C)c1ccc([Si](C)(C)C)cc1	CN(C)c1[c]cc([Si](C)(C)C)cc1 + [H]	463.5
isopropyl	CC(C)c1ccc(N(C)C)cc1	CC(C)c1c[c]c(N(C)C)cc1 + [H]	463.9
methyl	Cc1ccc(N(C)C)cc1	Cc1c[c]c(N(C)C)cc1 + [H]	464.3
methylthio	CSc1ccc(N(C)C)cc1	CSc1c[c]c(N(C)C)cc1 + [H]	464.6
propynyl	CC#Cc1ccc(N(C)C)cc1	CC#Cc1c[c]c(N(C)C)cc1 + [H]	465.4
hydroxy	CN(C)c1ccc(O)cc1	CN(C)c1[c]cc(O)cc1 + [H]	465.6
methylsulfonyl	CN(C)c1ccc(S(C)(=O)=O)cc1	CN(C)c1[c]cc(S(C)(=O)=O)cc1 + [H]	467.4
nitro	CN(C)c1ccc([N+](=O)[O-])cc1	CN(C)c1[c]cc([N+](=O)[O-])cc1 + [H]	468.7

substituent	molecule	product	bond dissociation enthalpy (kJ/mol)
vinyl	C=CCCCCCN	[CH2]C=C + [CH2]CCCN	311.6
methylthio	CSCCCCCN	[CH2]SC + [CH2]CCCN	340.7
formyl	NCCCCCC=O	[CH2]CCCN + [CH2]C=O	345.7
carboxy	NCCCCCC(=O)O	[CH2]CCCN + [CH2]C(=O)O	360.8
methoxy	COCCCCCN	[CH2]OC + [CH2]CCCN	361.3
tert-butyl	CC(C)(C)CCCCCN	[CH2]C(C)(C)C + [CH2]CCCN	370.4
ethyl	CCCCCCCN	[CH2]CC + [CH2]CCCN	371.9
nitro	NCCCCC[N+](=O)[O-]	[CH2]CCCN + [CH2][N+](=O)[O-]	381.3